Computed electron affinities of radicals (isolated molecules, 298.15 K, ±0.5 kcal/mol)

radical: anion, electron affinity (kcal/mol)
CS[CH]C(=O)CN[N+](=O)[O-]: CS[CH-]C(=O)CN[N+](=O)[O-], 60.4
CSCC(=O)[CH]N[N+](=O)[O-]: CSCC(=O)[CH-]N[N+](=O)[O-], 58.4